**Conformers (computed, gas phase, atoms numbered as in the SMILES, hydrogens last, ±0.1 kcal/mol)**

C(=C/n1ccnc1)/[C@H]1CCCCCc2cncnc21

conformer: shape, ΔE (kcal/mol)
1: C1-C2-N3-C4 -133°; C2-C1-C8-C9 132°, 0.00
2: C1-C2-N3-C4 45°; C2-C1-C8-C9 133°, 0.32
3: C1-C2-N3-C4 -41°; C2-C1-C8-C9 103°, 0.73
4: C1-C2-N3-C4 2°; C2-C1-C8-C9 154°, 2.24
5: C1-C2-N3-C4 -14°; C2-C1-C8-C9 171°, 2.47

C(=C\n1ccnc1)/[C@H]1CCCCCc2cncnc21

1: C1-C2-N3-C4 -1°; C2-C1-C8-C9 112°, 0.00
2: C1-C2-N3-C4 -1°; C2-C1-C8-C9 1°, 1.66
3: C1-C2-N3-C4 3°; C2-C1-C8-C9 -125°, 2.22
4: C1-C2-N3-C4 157°; C2-C1-C8-C9 7°, 2.47
5: C1-C2-N3-C4 180°; C2-C1-C8-C9 2°, 2.52

Cc1ccc(CC(=O)C(=O)CF)cc1

1: C4-C5-C6-C7 -98°; C5-C6-C7-O8 -99°; C6-C7-C9-O10 15°; C7-C9-C11-F12 179°, 0.00
2: C4-C5-C6-C7 81°; C5-C6-C7-O8 -99°; C6-C7-C9-O10 14°; C7-C9-C11-F12 179°, 0.01
3: C4-C5-C6-C7 -89°; C5-C6-C7-O8 0°; C6-C7-C9-O10 0°; C7-C9-C11-F12 -180°, 1.34
4: C4-C5-C6-C7 -70°; C5-C6-C7-O8 116°; C6-C7-C9-O10 -39°; C7-C9-C11-F12 -46°, 1.51
5: C4-C5-C6-C7 79°; C5-C6-C7-O8 -88°; C6-C7-C9-O10 -12°; C7-C9-C11-F12 -62°, 2.59

C=CC(=C)c1ccc(C#N)cc1

1: C1-C2-C3-C4 -180°; C2-C3-C5-C6 -90°, 0.00
2: C1-C2-C3-C4 -40°; C2-C3-C5-C6 148°, 0.68